**Computed deprotonation enthalpies (gas phase, 298.15 K, ±0.4 kcal/mol)**

**COCC=CCS**

ion formed: atom; deprotonation enthalpy (kcal/mol)
COCC=CC[S-]: S; 348.5

**CS(=O)C=CCS**

CS(=O)C=CC[S-]: S; 341.5
[CH2-]S(=O)C=CCS: C; 366.9

**C[Si](C)(C)C=CCS**

C[Si](C)(C)C=CC[S-]: S; 349.1

**Cc1ccc(C=CCS)cc1**

Cc1ccc(C=CC[S-])cc1: S; 349.3

**FC(F)(F)C=CCS**

FC(F)(F)C=CC[S-]: S; 343.1

**NC(=O)C=CCS**

NC(=O)C=CC[S-]: S; 337.9
[NH-]C(=O)C=CCS: N; 351.8

**O=C(O)C=CCS**

O=C([O-])C=CCS: O; 337.9
O=C(O)C=CC[S-]: S; 343.2

**O=C(O)CC=CCS**

O=C([O-])CC=CCS: O; 335.9
O=C(O)[CH-]C=CCS: C; 347.6
O=C(O)CC=CC[S-]: S; 349.8